Calculated bonds broken and formed (gas phase, 298.15 K, bond dissociation enthalpies in kJ/mol, machine-learned potential, ±2 kJ/mol)

NC(=O)c1cccnc1 + [H][H] -> O=Cc1cccnc1 + N
Broken: C-N in NC(=O)c1cccnc1 413, H-H in [H][H] 435
Formed: C-H in O=Cc1cccnc1 382, N-H in N 449
ΔH = 848 - 831 = 17 kJ/mol

NCc1cccnc1 + OO -> O + NCc1cnccc1O
Broken: H-C in NCc1cccnc1 469, O-O in OO 210
Formed: H-O in O 496, C-O in NCc1cnccc1O 495
ΔH = 679 - 991 = -312 kJ/mol